Conformers (computed, isolated molecules, atoms numbered as in the SMILES, hydrogens last, ±0.1 kcal/mol):

CC[C@@H]1CO[C@H](Cl)C1:

conformer: shape, ΔE (kcal/mol)
- 1: C1-C2-C3-C4 -64°, 0.00
- 2: C1-C2-C3-C4 -172°, 0.08
- 3: C1-C2-C3-C4 60°, 1.48
- 4: C1-C2-C3-C4 55°, 4.64

CC[C@@H]1CO[C@@H](F)C1:

- 1: C1-C2-C3-C4 -179°, 0.00
- 2: C1-C2-C3-C4 -63°, 0.02
- 3: C1-C2-C3-C4 66°, 1.43

CC[C@@H]1CO[C@H](F)C1:

- 1: C1-C2-C3-C4 -65°, 0.00
- 2: C1-C2-C3-C4 -64°, 0.03
- 3: C1-C2-C3-C4 -173°, 0.06
- 4: C1-C2-C3-C4 -177°, 0.07
- 5: C1-C2-C3-C4 64°, 1.23

CC[C@@H]1CO[C@H](NC(C)=O)C1:

- 1: C1-C2-C3-C4 -180°; O5-C6-N7-C8 -63°; C6-N7-C8-C9 171°, 0.00
- 2: C1-C2-C3-C4 -63°; O5-C6-N7-C8 -63°; C6-N7-C8-C9 170°, 0.07
- 3: C1-C2-C3-C4 180°; O5-C6-N7-C8 166°; C6-N7-C8-C9 -172°, 0.39
- 4: C1-C2-C3-C4 -64°; O5-C6-N7-C8 166°; C6-N7-C8-C9 -172°, 0.45
- 5: C1-C2-C3-C4 -179°; O5-C6-N7-C8 68°; C6-N7-C8-C9 15°, 0.51

CC[C@@H]1CO[C@@H](OC(C)=O)C1:

- 1: C1-C2-C3-C4 -177°; O5-C6-O7-C8 -160°; C6-O7-C8-C9 178°, 0.00
- 2: C1-C2-C3-C4 -63°; O5-C6-O7-C8 -160°; C6-O7-C8-C9 177°, 0.03
- 3: C1-C2-C3-C4 -178°; O5-C6-O7-C8 -160°; C6-O7-C8-C9 179°, 0.04
- 4: C1-C2-C3-C4 -72°; O5-C6-O7-C8 -163°; C6-O7-C8-C9 177°, 0.73
- 5: C1-C2-C3-C4 67°; O5-C6-O7-C8 -160°; C6-O7-C8-C9 177°, 1.45

CC[C@@H]1CO[C@@H](OC)C1:

- 1: C1-C2-C3-C4 -179°; O5-C6-O7-C8 -63°, 0.00
- 2: C1-C2-C3-C4 -63°; O5-C6-O7-C8 -63°, 0.01
- 3: C1-C2-C3-C4 -73°; O5-C6-O7-C8 -65°, 0.43
- 4: C1-C2-C3-C4 54°; O5-C6-O7-C8 -64°, 0.98
- 5: C1-C2-C3-C4 68°; O5-C6-O7-C8 -64°, 1.42